Bonds broken and formed, calculated (gas phase, 298.15 K, bond dissociation enthalpies in kcal/mol, machine-learned potential, ±0.5 kcal/mol)

CN=C(Cc1ccco1)Oc1ccccc1 + hydrogen fluoride, F -> 2-fluorofuran, Fc1ccco1 + CN=C(C)Oc1ccccc1
Broken: C-C in CN=C(Cc1ccco1)Oc1ccccc1 103.3, F-H in hydrogen fluoride, F 136.3
Formed: C-F in 2-fluorofuran, Fc1ccco1 130.6, C-H in CN=C(C)Oc1ccccc1 93.4
ΔH = 239.6 - 224.0 = 15.6 kcal/mol

N#CCC(=O)CCC(=O)O + hydrogen, [H][H] -> hydrogen cyanide, C#N + CC(=O)CCC(=O)O
Broken: C-C in N#CCC(=O)CCC(=O)O 113.4, H-H in hydrogen, [H][H] 104.1
Formed: C-H in hydrogen cyanide, C#N 126.3, C-H in CC(=O)CCC(=O)O 96.7
ΔH = 217.5 - 223.0 = -5.5 kcal/mol

NCC(CCl)CCC(F)(F)F + hydrogen, [H][H] -> chloromethane, CCl + NCCCCC(F)(F)F
Broken: C-C in NCC(CCl)CCC(F)(F)F 88.3, H-H in hydrogen, [H][H] 104.1
Formed: C-H in chloromethane, CCl 99.1, C-H in NCCCCC(F)(F)F 99.3
ΔH = 192.4 - 198.4 = -6.0 kcal/mol